Computed bond strengths (gas phase, 298.15 K, machine-learned potential, ±2 kJ/mol)

COC(=O)C(C)CCO:

bond: radicals formed; bond dissociation enthalpy (kJ/mol)
- C-C: COC(=O)[CH]CCO + [CH3]; 346
- C-C: C[CH]C(=O)OC + [CH2]CO; 349
- C-O: [CH3] + CC(CCO)C([O])=O; 368
- C-C: [CH2]C(C)C(=O)OC + [CH2]O; 369
- C-H: COC(=O)[C](C)CCO + [H]; 377
- C-C: CO[C]=O + C[CH]CCO; 390
- C-H: COC(=O)C(C)C[CH]O + [H]; 390
- C-O: [CH2]CC(C)C(=O)OC + [OH]; 399
- C-H: [CH2]OC(=O)C(C)CCO + [H]; 417
- C-H: COC(=O)C(C)[CH]CO + [H]; 417
- C-O: C[O] + CC([C]=O)CCO; 422
- C-H: [CH2]C(CCO)C(=O)OC + [H]; 427
- O-H: COC(=O)C(C)CC[O] + [H]; 440

COC(=O)C(C)CCc1ccccc1:

- C-C: [CH2]C(C)C(=O)OC + [CH2]c1ccccc1; 329
- C-C: C[CH]C(=O)OC + [CH2]Cc1ccccc1; 349
- C-C: COC(=O)[CH]CCc1ccccc1 + [CH3]; 350
- C-O: [CH3] + CC(CCc1ccccc1)C([O])=O; 365
- C-H: COC(=O)C(C)C[CH]c1ccccc1 + [H]; 372
- C-H: COC(=O)[C](C)CCc1ccccc1 + [H]; 378
- C-C: CO[C]=O + C[CH]CCc1ccccc1; 389
- C-H: [CH2]OC(=O)C(C)CCc1ccccc1 + [H]; 415
- C-H: COC(=O)C(C)[CH]Cc1ccccc1 + [H]; 416
- C-O: C[O] + CC([C]=O)CCc1ccccc1; 419
- C-H: [CH2]C(CCc1ccccc1)C(=O)OC + [H]; 427
- C-C: [CH2]CC(C)C(=O)OC + [c]1ccccc1; 433
- C-H: COC(=O)C(C)CCc1[c]cccc1 + [H]; 470
- C-H: COC(=O)C(C)CCc1c[c]ccc1 + [H]; 470
- C-H: COC(=O)C(C)CCc1cc[c]cc1 + [H]; 472

COC(=O)C(C)CF:

- C-C: C[CH]C(=O)OC + [CH2]F; 351
- C-C: COC(=O)[CH]CF + [CH3]; 355
- C-O: [CH3] + CC(CF)C([O])=O; 369
- C-C: CO[C]=O + C[CH]CF; 385
- C-H: COC(=O)[C](C)CF + [H]; 386
- C-H: [CH2]OC(=O)C(C)CF + [H]; 417
- C-H: COC(=O)C(C)[CH]F + [H]; 421
- C-O: C[O] + CC([C]=O)CF; 421
- C-H: [CH2]C(CF)C(=O)OC + [H]; 429
- C-F: [CH2]C(C)C(=O)OC + [F]; 472

COC(=O)C(C)CN(C)C:

- C-C: C[CH]C(=O)OC + [CH2]N(C)C; 311
- C-N: C[N]CC(C)C(=O)OC + [CH3]; 328
- C-N: [CH2]C(C)C(=O)OC + C[N]C; 337
- C-O: [CH3] + CC(CN(C)C)C([O])=O; 344
- C-C: COC(=O)[CH]CN(C)C + [CH3]; 351
- C-H: COC(=O)[C](C)CN(C)C + [H]; 382
- C-H: COC(=O)C(C)[CH]N(C)C + [H]; 386
- C-C: CO[C]=O + C[CH]CN(C)C; 387
- C-H: [CH2]N(C)CC(C)C(=O)OC + [H]; 388
- C-H: [CH2]OC(=O)C(C)CN(C)C + [H]; 416
- C-O: C[O] + CC([C]=O)CN(C)C; 423
- C-H: [CH2]C(CN(C)C)C(=O)OC + [H]; 429

COC(=O)C(C)CS(C)(=O)=O:

- C-S: COC(=O)C(C)C[S](=O)=O + [CH3]; 301
- C-S: [CH2]C(C)C(=O)OC + C[S](=O)=O; 306
- C-C: COC(=O)[CH]CS(C)(=O)=O + [CH3]; 346
- C-C: C[CH]C(=O)OC + [CH2]S(C)(=O)=O; 359
- C-O: [CH3] + CC(CS(C)(=O)=O)C([O])=O; 374
- C-C: CO[C]=O + C[CH]CS(C)(=O)=O; 379
- C-H: COC(=O)[C](C)CS(C)(=O)=O + [H]; 383
- C-H: [CH2]OC(=O)C(C)CS(C)(=O)=O + [H]; 418
- C-H: COC(=O)C(C)[CH]S(C)(=O)=O + [H]; 425
- C-O: C[O] + CC([C]=O)CS(C)(=O)=O; 427
- C-H: [CH2]C(CS(C)(=O)=O)C(=O)OC + [H]; 429
- C-H: [CH2]S(=O)(=O)CC(C)C(=O)OC + [H]; 437

COC(=O)C(C)CSC:

- C-S: COC(=O)C(C)C[S] + [CH3]; 308
- C-S: [CH2]C(C)C(=O)OC + C[S]; 308
- C-C: C[CH]C(=O)OC + [CH2]SC; 312
- C-C: COC(=O)[CH]CSC + [CH3]; 343
- C-O: [CH3] + CSCC(C)C([O])=O; 370
- C-H: COC(=O)[C](C)CSC + [H]; 373
- C-C: CO[C]=O + C[CH]CSC; 380
- C-H: [CH2]SCC(C)C(=O)OC + [H]; 392
- C-H: COC(=O)C(C)[CH]SC + [H]; 392
- C-H: [CH2]OC(=O)C(C)CSC + [H]; 418
- C-O: C[O] + CSCC(C)[C]=O; 421
- C-H: [CH2]C(CSC)C(=O)OC + [H]; 428